## Computed deprotonation enthalpies of COC(CB(O)O)OC (gas phase, 298.15 K, ±2 kJ/mol)

ion formed: atom; deprotonation enthalpy (kJ/mol)
COC(CB([O-])O)OC: O; 1503